**Computed vibrations (isolated molecules, harmonic)**

O[C@@H](COC(F)(F)F)[C@@H](O)c1ccco1, C8H9F3O4:

Vibrational wavenumbers, cm⁻¹: 19, 26, 38, 79, 99, 132, 160, 205, 213, 267, 344, 376, 392, 416, 441, 444, 501, 520, 591, 610, 626, 633, 673, 730, 750, 789, 832, 876, 885, 898, 944, 958, 965, 1022, 1066, 1097, 1120, 1137, 1152, 1176, 1201, 1219, 1241, 1254, 1266, 1295, 1303, 1316, 1323, 1392, 1409, 1428, 1441, 1459, 1515, 1552, 1649, 3015, 3076, 3087, 3144, 3263, 3279, 3294, 3790, 3799
Zero-point energy: 461.8 kJ/mol
Entropy at 298.15 K (vibrations below 60 cm^-1 counted as 60): 494.1 J/(mol K)
Rotational constants (GHz): 0.896, 0.392, 0.302

C[Si](C)(C)[C@@H]1NCCCS1, C7H17NSSi:

Vibrational wavenumbers, cm⁻¹: 39, 77, 107, 144, 156, 163, 178, 180, 192, 207, 230, 259, 312, 338, 384, 412, 519, 613, 639, 681, 691, 703, 707, 756, 759, 795, 800, 850, 863, 867, 876, 884, 943, 1010, 1046, 1083, 1137, 1167, 1175, 1229, 1273, 1286, 1288, 1296, 1315, 1342, 1383, 1390, 1456, 1459, 1462, 1468, 1471, 1471, 1476, 1479, 1493, 1506, 3011, 3024, 3026, 3027, 3028, 3029, 3034, 3073, 3087, 3103, 3108, 3108, 3110, 3112, 3118, 3120, 3502
Zero-point energy: 610.7 kJ/mol
Entropy at 298.15 K (vibrations below 60 cm^-1 counted as 60): 476.8 J/(mol K)
Rotational constants (GHz): 1.598, 0.660, 0.562

CN(/C=C/[N+](=O)[O-])CC=O, C5H8N2O3:

Vibrational wavenumbers, cm⁻¹: 31, 59, 127, 130, 148, 177, 203, 272, 296, 381, 394, 474, 579, 719, 729, 734, 786, 791, 851, 943, 991, 1024, 1078, 1130, 1148, 1238, 1249, 1303, 1359, 1376, 1385, 1407, 1445, 1459, 1470, 1496, 1523, 1565, 1696, 1794, 2932, 3028, 3033, 3083, 3104, 3142, 3202, 3282
Zero-point energy: 363.5 kJ/mol
Entropy at 298.15 K (vibrations below 60 cm^-1 counted as 60): 424.1 J/(mol K)
Rotational constants (GHz): 2.812, 0.626, 0.593

CN(/C=C\[N+](=O)[O-])CC=O, C5H8N2O3:

Vibrational wavenumbers, cm⁻¹: 35, 77, 94, 109, 144, 175, 219, 270, 323, 384, 441, 483, 649, 694, 713, 755, 778, 840, 851, 930, 967, 1003, 1071, 1115, 1152, 1205, 1254, 1332, 1365, 1379, 1406, 1426, 1460, 1469, 1477, 1489, 1539, 1555, 1698, 1792, 2963, 3022, 3040, 3114, 3144, 3146, 3164, 3270
Zero-point energy: 364.8 kJ/mol
Entropy at 298.15 K (vibrations below 60 cm^-1 counted as 60): 421.9 J/(mol K)
Rotational constants (GHz): 2.190, 1.000, 0.765